Relaxed molecules, computed positions (Å). Atoms in the order of the SMILES, hydrogens last

O1: at (-0.648, -2.661, 0.560)
C2: at (-0.369, -1.566, 0.986)
C3: at (-0.454, -0.302, 0.163)
C4: at (-0.904, -0.601, -1.249)
F5: at (-1.075, 0.597, -1.930)
C6: at (0.880, 0.400, 0.198)
C7: at (0.968, 1.852, 0.275)
O8: at (1.201, 1.041, 1.433)
H9: at (-0.015, -1.428, 2.021)
H10: at (-1.181, 0.356, 0.650)
H11: at (-1.849, -1.138, -1.257)
H12: at (-0.160, -1.190, -1.787)
H13: at (1.709, -0.144, -0.248)
H14: at (0.052, 2.427, 0.295)
H15: at (1.845, 2.355, -0.109)

SMILES: O=C[C@H](CF)[C@H]1CO1


C1: at (-0.867, -1.655, -1.713)
C2: at (0.630, -1.460, -1.525)
C3: at (0.965, -0.143, -0.834)
C4: at (2.460, 0.118, -0.798)
O5: at (3.296, -0.655, -1.191)
C6: at (0.448, -0.079, 0.573)
C7: at (-0.323, 0.904, 1.014)
O8: at (-0.732, 0.917, 2.338)
C9: at (-1.670, 1.832, 2.648)
F10: at (-1.954, 1.707, 3.927)
F11: at (-1.249, 3.079, 2.423)
F12: at (-2.788, 1.668, 1.940)
H13: at (-1.075, -2.597, -2.217)
H14: at (-1.291, -0.852, -2.317)
H15: at (-1.390, -1.662, -0.757)
H16: at (1.052, -2.278, -0.938)
H17: at (1.142, -1.485, -2.487)
H18: at (0.530, 0.695, -1.394)
H19: at (2.747, 1.090, -0.358)
H20: at (0.734, -0.872, 1.255)
H21: at (-0.665, 1.730, 0.407)

SMILES: CC[C@H](C=O)/C=C/OC(F)(F)F


C1: at (1.397, 1.013, -2.626)
O2: at (0.425, 0.396, -1.814)
C3: at (0.013, 1.250, -0.774)
C4: at (-1.004, 0.500, 0.067)
C5: at (-1.645, 1.410, 1.099)
O6: at (-1.448, 2.597, 1.168)
C7: at (-0.443, -0.701, 0.740)
C8: at (-0.719, -2.027, 0.679)
C9: at (0.176, -2.669, 1.596)
C10: at (0.921, -1.680, 2.144)
O11: at (0.558, -0.470, 1.639)
H12: at (2.293, 1.258, -2.048)
H13: at (1.010, 1.931, -3.077)
H14: at (1.658, 0.311, -3.411)
H15: at (-0.439, 2.162, -1.174)
H16: at (0.864, 1.545, -0.152)
H17: at (-1.810, 0.147, -0.584)
H18: at (-2.325, 0.901, 1.804)
H19: at (-1.455, -2.489, 0.045)
H20: at (0.255, -3.719, 1.811)
H21: at (1.714, -1.667, 2.868)

SMILES: COC[C@H](C=O)c1ccco1


O1: at (2.398, 0.067, -0.252)
C2: at (1.429, -0.483, 0.200)
O3: at (1.402, -1.719, 0.704)
C4: at (2.662, -2.408, 0.655)
C5: at (2.408, -3.771, 1.242)
O6: at (1.484, -4.514, 0.474)
O7: at (0.205, 0.027, 0.292)
C8: at (0.085, 1.373, -0.211)
C9: at (-1.336, 1.801, 0.005)
C10: at (-1.761, 3.160, -0.596)
C11: at (-3.124, 2.521, -0.947)
C12: at (-2.450, 1.136, -0.831)
H13: at (2.989, -2.480, -0.381)
H14: at (3.404, -1.854, 1.228)
H15: at (2.066, -3.667, 2.275)
H16: at (3.340, -4.335, 1.245)
H17: at (0.670, -4.007, 0.440)
H18: at (0.792, 2.013, 0.317)
H19: at (0.344, 1.376, -1.270)
H20: at (-1.579, 1.759, 1.067)
H21: at (-1.187, 3.380, -1.497)
H22: at (-1.749, 4.031, 0.055)
H23: at (-3.847, 2.677, -0.148)
H24: at (-3.579, 2.789, -1.896)
H25: at (-3.012, 0.324, -0.379)
H26: at (-2.059, 0.806, -1.795)

SMILES: O=C(OCCO)OCC1CCC1